## Effects of one substituent (computed, gas phase, 298.15 K, ±0.6 kcal/mol)

### Bond dissociation enthalpy

substituent: molecule, product, bond dissociation enthalpy (kcal/mol)
phenyl: CCC(C)Cc1ccccc1, C[CH]CC + [CH2]c1ccccc1, 75.8
ethynyl: C#CCC(C)CC, C#C[CH2] + C[CH]CC, 77.4
amino: CCC(C)CN, C[CH]CC + [CH2]N, 80.1
formyl: CCC(C)CC=O, C[CH]CC + [CH2]C=O, 80.8
mercapto: CCC(C)CS, C[CH]CC + [CH2]S, 81.8
acetamido: CCC(C)CNC(C)=O, C[CH]CC + [CH2]NC(C)=O, 81.8
cyano: CCC(C)CC#N, C[CH]CC + [CH2]C#N, 82.6
methoxycarbonyl: CCC(C)CC(=O)OC, C[CH]CC + [CH2]C(=O)OC, 84.3
hydroxy: CCC(C)CO, C[CH]CC + [CH2]O, 84.6
carbamoyl: CCC(C)CC(N)=O, C[CH]CC + [CH2]C(N)=O, 84.7
methoxy: CCC(C)COC, C[CH]CC + [CH2]OC, 84.8
tert-butyl: CCC(C)CC(C)(C)C, C[CH]CC + [CH2]C(C)(C)C, 85.2
isopropyl: CCC(C)CC(C)C, C[CH]CC + [CH2]C(C)C, 86.6
hydroxymethyl: CCC(C)CCO, C[CH]CC + [CH2]CO, 86.8
benzyl: CCC(C)CCc1ccccc1, C[CH]CC + [CH2]Cc1ccccc1, 87.5
H: CCC(C)C, C[CH]CC + [CH3], 87.9
bromo: CCC(C)CBr, C[CH]CC + [CH2]Br, 88.8
trifluoromethyl: CCC(C)CC(F)(F)F, C[CH]CC + [CH2]C(F)(F)F, 90.2
fluoro: CCC(C)CF, C[CH]CC + [CH2]F, 90.3
methylsulfonyl: CCC(C)CS(C)(=O)=O, C[CH]CC + [CH2]S(C)(=O)=O, 90.4

### Deprotonation enthalpy

substituent: molecule, product, deprotonation enthalpy (kcal/mol)
2-hydroxyethyl: CP(C)CC(=O)NCCCO, CP(C)CC(=O)[N-]CCCO, 346.7
chloromethyl: CP(C)CC(=O)NCCCl, CP(C)CC(=O)[N-]CCCl, 348.7
benzyl: CP(C)CC(=O)NCCc1ccccc1, CP(C)CC(=O)[N-]CCc1ccccc1, 352.7
allyl: C=CCCNC(=O)CP(C)C, C=CCC[N-]C(=O)CP(C)C, 353.7
cyclobutyl: CP(C)CC(=O)NCC1CCC1, CP(C)CC(=O)[N-]CC1CCC1, 354.3
H: CNC(=O)CP(C)C, C[N-]C(=O)CP(C)C, 356.0

### Hydration of the carbonyl group with O

substituent: molecule, product, reaction enthalpy (kcal/mol)
fluoro: N#Cc1ccc(C(O)CC(=O)CF)cc1, N#Cc1ccc(C(O)CC(O)(O)CF)cc1, -7.9
bromo: N#Cc1ccc(C(O)CC(=O)CBr)cc1, N#Cc1ccc(C(O)CC(O)(O)CBr)cc1, -7.5
mercapto: N#Cc1ccc(C(O)CC(=O)CS)cc1, N#Cc1ccc(C(O)CC(O)(O)CS)cc1, -6.9
isopropenyl: C=C(C)CC(=O)CC(O)c1ccc(C#N)cc1, C=C(C)CC(O)(O)CC(O)c1ccc(C#N)cc1, -6.4
difluoromethyl: N#Cc1ccc(C(O)CC(=O)CC(F)F)cc1, N#Cc1ccc(C(O)CC(O)(O)CC(F)F)cc1, -5.6
H: CC(=O)CC(O)c1ccc(C#N)cc1, CC(O)(O)CC(O)c1ccc(C#N)cc1, -5.6
aminomethyl: N#Cc1ccc(C(O)CC(=O)CCN)cc1, N#Cc1ccc(C(O)CC(O)(O)CCN)cc1, -3.7